Computed reaction enthalpies from bond strengths (isolated molecules, 298.15 K, bond dissociation enthalpies in kJ/mol, ±2 kJ/mol):

N#CC(C=O)CCF + chloromethane, CCl -> CCC(C#N)C=O + FCCl
Broken: C-C in N#CC(C=O)CCF 391.9, C-Cl in chloromethane, CCl 349.7
Formed: C-C in CCC(C#N)C=O 383.6, C-Cl in FCCl 355.1
ΔH = 741.6 - 738.7 = 2.9 kJ/mol